# Isomers of C13H16O (computed, gas phase, 298.15 K, from a machine-learned potential, ±1 kJ/mol)

isomer	relative enthalpy (kJ/mol)
O=C[C@H]1CC[C@H](c2ccccc2)CC1	0
O=C[C@H]1CC[C@@H](c2ccccc2)CC1	13